Calculated positions (Å), relaxed molecules. Atoms in no particular order

atom  x (Å)   y (Å)   z (Å)
H1    0.677   -2.493  -4.093
O2    -1.011  3.284   2.468
H3    -0.517  -3.518  -3.285
C4    -0.679  0.353   -0.667
O5    -0.452  -1.550  -2.630
H6    -1.482  2.112   0.252
O7    1.167   -2.653  -1.539
C8    -0.324  -2.522  -3.671
C9    0.381   -1.739  -1.594
H10   -1.290  0.430   -1.553
C11   0.225   -0.702  -0.541
B12   -0.127  2.256   2.645
C13   1.017   -0.809  0.601
H14   0.541   2.762   4.436
H15   1.711   -1.634  0.676
O16   0.648   2.094   3.759
H17   -1.068  3.906   3.193
C18   -0.782  1.293   0.349
H19   1.518   0.048   2.499
H20   -1.063  -2.249  -4.416
C21   0.904   0.133   1.612
C22   0.004   1.200   1.503

SMILES: COC(=O)c1ccc(B(O)O)cc1

atom  x (Å)   y (Å)   z (Å)
H1    -2.711  -1.905  2.616
C2    0.850   2.520   -3.758
H3    0.975   2.218   0.244
H4    1.719   1.175   2.263
C5    -2.014  -2.287  3.360
H6    2.014   -2.142  2.860
C7    -0.971  1.232   -4.218
H8    -1.721  0.940   -4.941
C9    1.188   0.588   1.525
O10   -0.255  -0.955  2.554
C11   1.021   -0.851  1.889
C12   0.935   2.032   -2.459
H13   1.567   3.249   -4.112
H14   -1.690  -0.074  -2.659
H15   1.726   2.377   -1.809
C16   -0.964  0.670   -2.950
H17   -2.257  -3.314  3.608
C18   0.769   1.169   0.394
C19   -0.625  -2.222  2.809
N20   -0.084  2.144   -4.632
O21   0.096   -3.171  2.609
O22   -0.555  -0.589  -0.481
H23   -2.088  -1.655  4.241
C24   0.029   0.461   -0.679
O25   2.061   -1.187  2.744
C26   0.007   1.082   -2.041
H27   0.980   -1.506  1.023

SMILES: CC(=O)O[C@H](O)/C=C\C(=O)c1ccncc1

atom  x (Å)   y (Å)   z (Å)
C1    0.276   1.148   -2.445
H2    1.485   -2.106  2.105
H3    -1.125  1.809   -0.264
O4    0.849   -0.705  -1.060
H5    0.627   2.153   -2.207
C6    1.062   -1.116  1.870
C7    0.212   0.326   -1.189
H8    -0.400  -1.851  0.510
C9    -0.373  -1.169  1.355
Cl10  -1.323  -1.946  2.665
H11   -1.582  0.619   1.758
H12   0.946   0.681   -3.160
O13   1.677   -0.099  2.036
H14   -0.722  1.249   -2.875
C15   -0.671  0.838   -0.114
C16   -0.939  0.169   1.014

SMILES: CC(=O)/C=C\[C@H](Cl)C=O

atom  x (Å)   y (Å)   z (Å)
C1    4.281   0.307   1.087
F2    5.347   1.086   1.074
H3    -4.496  -1.733  0.584
H4    2.387   1.810   -1.411
H5    -4.872  -0.840  -0.885
O6    3.252   0.991   0.574
O7    1.484   1.489   -1.490
H8    2.125   -0.639  -0.052
H9    0.026   -0.334  -2.195
H10   -2.143  -1.515  -2.263
H11   -0.969  1.252   1.646
C12   -4.132  -1.487  -0.411
H13   1.663   0.053   1.532
C14   -0.663  -0.254  -1.367
C15   1.024   1.199   -0.185
C16   -1.219  0.639   0.789
H17   -3.128  0.075   1.579
C18   2.000   0.279   0.521
C19   -2.794  -0.807  -0.348
C20   -0.320  0.529   -0.268
F21   4.561   -0.798  0.387
C22   -1.887  -0.911  -1.402
F23   4.057   -0.083  2.346
C24   -2.440  -0.023  0.749
H25   -4.078  -2.405  -0.993
H26   0.935   2.120   0.400

SMILES: Cc1ccc([C@H](O)COC(F)(F)F)cc1